Reaction enthalpies from bond strengths, computed (isolated molecules, 298.15 K, bond dissociation enthalpies in kcal/mol, ±0.4 kcal/mol)

OCC1CC1 (hydroxymethylcyclopropane) + ClCl (chlorine) -> OCC1CC1Cl + Cl (hydrogen chloride); broken C-H in OCC1CC1 (hydroxymethylcyclopropane) 108.8, Cl-Cl in ClCl (chlorine) 57.8; formed C-Cl in OCC1CC1Cl 92.1, H-Cl in Cl (hydrogen chloride) 103.0; ΔH 166.6 - 195.1 = -28.5 kcal/mol